**Bonds broken and formed, calculated (isolated molecules, 298.15 K, bond dissociation enthalpies in kJ/mol, ±2 kJ/mol)**

COC(=O)C(=O)CC=O + OO -> COC(=O)C(=O)CO + O=CO
Broken: C-C in COC(=O)C(=O)CC=O 313, O-O in OO 210
Formed: C-O in COC(=O)C(=O)CO 366, C-O in O=CO 457
ΔH = 523 - 823 = -300 kJ/mol